Geometry, calculated (gas phase, Å, at the energy minimum)

22
C6H13NO2
C 0.2555 -0.5125 1.7391
O -0.5601 2.3843 1.0036
O -1.4748 1.2206 -2.1503
C -0.5840 1.7182 -0.1755
C 0.5703 0.8028 -0.3976
H 1.6335 -2.3885 0.3078
H 1.0874 0.0278 2.1927
C 0.4186 -0.6018 0.2238
H -1.3448 2.9453 1.0235
N -1.5652 1.9640 -0.9533
C -0.7815 -1.3256 -0.3797
H 1.8420 -1.4551 -1.1768
H 0.2250 -1.5147 2.1687
H -0.8694 -2.3237 0.0520
H -2.2313 1.5497 -2.6389
H -0.6643 0.0022 2.0125
C 1.6930 -1.3785 -0.0989
H -1.7087 -0.7868 -0.1840
H 2.5680 -0.8908 0.3332
H -0.6769 -1.4242 -1.4599
H 0.7164 0.7024 -1.4720
H 1.4511 1.2849 0.0300

Structure: CC(C)(C)C/C(O)=N\O

15
C3H4N4O2S2
O -0.6145 -2.2111 -1.9325
N -1.0235 -0.4585 -0.5317
C -0.2217 0.4587 -1.2708
H -1.6984 -3.4074 -0.3152
H -0.5957 1.4673 -1.1342
N 0.4533 1.9263 2.5252
C 1.4752 1.1556 0.7288
S 2.0671 2.0627 2.8121
H -0.2461 0.1866 -2.3220
O -1.6921 -2.5087 0.0302
C -1.0604 -1.7651 -0.9025
N 2.5715 1.4552 1.4028
S 1.5603 0.4499 -0.8592
N 0.2721 1.4104 1.3486
H -1.2470 -0.2220 0.4205

Structure: O=C(O)NCSc1nnsn1

29
C16H11ClO
H -1.4807 -0.8980 -2.1761
H 4.8747 -0.1018 2.4303
C -2.7350 1.3761 -1.4513
H 0.6174 1.3033 1.7106
C -4.4990 2.5571 -2.1603
C 4.0680 -0.7255 2.0749
H 2.8930 0.9042 1.3502
C 2.9471 -0.1688 1.4736
C 0.0974 -0.9793 -0.7285
C -0.9473 1.3884 0.2600
C 2.0177 -2.3567 1.1474
C 0.1720 0.8246 0.8490
H -3.2575 3.2175 -0.4074
C 4.1509 -2.1049 2.2070
H -1.3538 2.3071 0.6597
C -3.4507 2.5070 -1.1909
C 0.7147 -0.3708 0.3664
C 1.9054 -0.9715 1.0009
O -3.2773 0.7253 -2.5203
H 1.2134 -2.9962 0.8101
Cl 5.5452 -2.8082 2.9543
H 3.2095 -3.9985 1.8679
C -1.5617 0.7753 -0.8363
C -4.3443 1.4568 -2.9356
C 3.1322 -2.9282 1.7473
C -1.0228 -0.4175 -1.3241
H 0.5124 -1.8920 -1.1345
H -4.8805 1.0664 -3.7800
H -5.2604 3.3088 -2.2644

Structure: Clc1ccc(-c2ccc(-c3ccco3)cc2)cc1